# Deprotonation enthalpies (calculated, gas phase, 298.15 K, ±2 kJ/mol)

## CS(=O)(=O)c1cc(C2CC2)on1

ion formed: atom; deprotonation enthalpy (kJ/mol)
- [CH2-]S(=O)(=O)c1cc(C2CC2)on1: C; 1505

## CC(=O)OC1CCC(Cc2ccccc2)CC1

- [CH2-]C(=O)OC1CCC(Cc2ccccc2)CC1: C; 1548

## COC(=O)COC(=O)NCCN

- COC(=O)COC(=O)[N-]CCN: N; 1481
- COC(=O)[CH-]OC(=O)NCCN: C; 1524
- COC(=O)COC(=O)NCC[NH-]: N; 1597

## C=CC(OC(=O)CCl)C1CO1

- C=CC(OC(=O)[CH-]Cl)C1CO1: C; 1479

## CS(=O)(=O)c1coc(Cl)n1

- [CH2-]S(=O)(=O)c1coc(Cl)n1: C; 1494

## C#CCCCC(F)(F)F

- [C-]#CCCCC(F)(F)F: C; 1563